Calculated positions (Å), relaxed positions (Å), forces (kcal/mol/Å, ±0.2) and work on the way back, half of force times distance (kcal/mol), distorted molecules. Atoms in the order of the SMILES, hydrogens last

## COCC[C@@H](Cl)c1ccncc1

atom  x (Å)   y (Å)   z (Å)   x0 (Å)  y0 (Å)  z0 (Å)  Fx (kcal/mol/Å)  Fy (kcal/mol/Å)  Fz (kcal/mol/Å)  work (kcal/mol)
C1    -2.147  2.177   -0.938  -2.045  2.192   -0.902  59.2             60.0             105.7            5.4
O2    -0.946  2.038   -0.065  -0.904  2.038   -0.087  -13.4            25.6             -34.7            0.1
C3    -1.154  1.098   0.902   -1.112  1.063   0.912   68.1             -74.1            -12.2            2.7
C4    0.228   0.888   1.754   0.172   0.902   1.699   -66.9            -5.2             -73.7            3.9
C5    1.360   0.513   0.811   1.349   0.549   0.797   -18.6            37.7             -11.2            0.9
Cl6   2.761   0.356   1.814   2.818   0.373   1.817   36.9             -7.6             19.0             1.0
C7    1.082   -0.735  0.039   1.109   -0.700  -0.003  12.0             26.2             -80.3            2.3
C8    0.851   -0.729  -1.426  0.831   -0.613  -1.361  24.9             167.2            111.2            13.1
C9    0.515   -1.827  -2.034  0.540   -1.776  -2.066  -7.9             45.5             -136.8           3.3
N10   0.449   -2.975  -1.528  0.508   -2.990  -1.515  -12.8            -107.3           81.0             1.0
C11   0.689   -3.051  -0.194  0.779   -3.062  -0.208  38.0             -26.3            -5.1             1.9
C12   1.162   -1.960  0.593   1.081   -1.962  0.584   -46.5            -42.5            -24.7            2.0
H13   -2.945  2.460   -0.274  -2.914  2.493   -0.309  -14.1            4.5              -3.4             -0.1
H14   -1.824  2.932   -1.564  -1.823  2.965   -1.630  -0.4             34.6             -34.0            1.7
H15   -2.294  1.316   -1.388  -2.282  1.259   -1.422  -21.3            -94.9            -52.5            3.5
H16   -1.413  0.119   0.380   -1.403  0.113   0.449   3.3              16.7             19.5             0.6
H17   -1.916  1.357   1.547   -1.923  1.372   1.581   -41.4            13.4             36.7             0.9
H18   0.346   1.816   2.215   0.402   1.827   2.226   18.9             32.0             20.1             0.8
H19   0.071   0.123   2.462   0.039   0.114   2.442   -4.8             -19.7            20.5             0.0
H20   1.568   1.410   0.183   1.556   1.375   0.124   -6.8             -22.5            0.2              0.4
H21   0.866   0.364   -1.894  0.834   0.345   -1.863  -1.7             -62.7            15.5             0.9
H22   0.379   -1.643  -3.137  0.325   -1.730  -3.126  -4.0             -23.2            20.3             1.2
H23   0.774   -4.092  0.235   0.754   -4.053  0.227   -11.8            29.8             -12.3            0.7
H24   1.330   -2.089  1.616   1.308   -2.092  1.633   11.0             -7.1             30.7             0.2

Sum of the work: 48.2 kcal/mol. Energy above the relaxed shape: 47.9 kcal/mol

## C[S@@](=O)c1c[nH]c2ccccc12

atom  x (Å)   y (Å)   z (Å)   x0 (Å)  y0 (Å)  z0 (Å)  Fx (kcal/mol/Å)  Fy (kcal/mol/Å)  Fz (kcal/mol/Å)  work (kcal/mol)
C1    1.943   -2.078  1.251   1.917   -2.078  1.264   -54.3            -18.2            -6.0             0.7
S2    0.985   -0.993  2.335   0.961   -0.993  2.333   -51.7            -33.8            -50.8            0.7
O3    1.937   -0.325  3.149   1.936   -0.307  3.215   58.7             38.5             57.8             2.2
C4    0.517   0.199   1.121   0.513   0.174   1.094   -15.1            -33.5            -19.1            0.7
C5    1.032   1.442   1.085   0.997   1.452   1.081   -28.5            36.9             -38.2            0.8
N6    0.397   2.146   -0.010  0.425   2.135   0.038   56.3             -34.1            75.5             2.8
C7    -0.421  1.278   -0.600  -0.447  1.307   -0.630  -50.7            19.5             -61.6            1.9
C8    -1.249  1.575   -1.710  -1.251  1.558   -1.741  -5.7             -9.5             -14.7            0.3
C9    -2.064  0.565   -2.207  -2.045  0.521   -2.199  23.1             -29.1            36.1             1.0
C10   -2.037  -0.739  -1.562  -2.044  -0.734  -1.567  -8.8             19.0             -14.7            0.1
C11   -1.246  -0.991  -0.452  -1.244  -0.980  -0.466  -10.2            -14.6            -12.7            0.0
C12   -0.436  0.032   0.002   -0.425  0.051   0.014   36.6             16.0             45.5             0.6
H13   1.276   -2.447  0.430   1.276   -2.449  0.464   14.4             6.7              14.9             0.2
H14   2.745   -1.524  0.885   2.748   -1.502  0.863   31.3             20.6             -15.3            0.4
H15   2.260   -2.898  1.868   2.274   -2.902  1.878   4.8              -8.6             4.8              0.1
H16   1.704   1.948   1.735   1.701   1.907   1.755   8.0              1.5              6.9              0.0
H17   0.559   3.106   -0.170  0.596   3.098   -0.181  -3.2             15.3             -10.9            -0.1
H18   -1.226  2.528   -2.254  -1.260  2.525   -2.225  2.6              -6.4             12.8             0.2
H19   -2.660  0.734   -3.078  -2.682  0.681   -3.057  -6.7             -0.5             -5.5             0.0
H20   -2.663  -1.533  -1.962  -2.684  -1.517  -1.949  2.0              4.2              1.6              0.0
H21   -1.231  -1.973  0.036   -1.260  -1.946  0.018   -2.8             10.2             -6.5             0.2

Sum of the work: 12.9 kcal/mol. Energy above the relaxed shape: 13.0 kcal/mol

## O=C(CCCl)OCc1ccc(Cl)cc1

atom  x (Å)   y (Å)   z (Å)   x0 (Å)  y0 (Å)  z0 (Å)  Fx (kcal/mol/Å)  Fy (kcal/mol/Å)  Fz (kcal/mol/Å)  work (kcal/mol)
O1    -0.078  0.751   -1.971  -0.094  0.761   -1.912  -47.2            -14.9            27.3             1.1
C2    -1.005  0.055   -1.534  -0.962  0.026   -1.509  41.9             1.9              -1.7             0.9
C3    -1.454  -1.202  -2.240  -1.468  -1.188  -2.240  8.1              -2.8             -4.8             -0.1
C4    -0.828  -1.325  -3.617  -0.848  -1.291  -3.615  17.2             11.9             -5.9             0.0
Cl5   -1.481  -2.820  -4.457  -1.451  -2.752  -4.444  12.5             25.4             10.4             1.1
O6    -1.629  0.161   -0.334  -1.603  0.185   -0.343  21.0             40.1             -15.7            0.8
C7    -1.144  1.361   0.528   -1.140  1.280   0.480   66.9             -83.3            -64.7            5.1
C8    0.017   0.846   1.292   0.049   0.878   1.299   41.2             5.9              46.1             0.9
C9    1.314   1.194   0.896   1.342   1.202   0.891   61.6             17.1             -23.0            1.0
C10   2.561   0.826   1.660   2.441   0.811   1.645   -218.6           -27.2            37.9             13.0
C11   2.282   0.123   2.857   2.238   0.086   2.811   -19.6            22.5             -68.3            1.6
Cl12  3.507   -0.482  3.727   3.601   -0.408  3.755   71.0             -26.0            48.2             3.0
C13   1.011   -0.283  3.258   0.959   -0.251  3.236   -32.9            47.6             -53.7            2.2
C14   -0.112  0.117   2.561   -0.130  0.150   2.475   -11.5            20.6             -65.9            3.3
H15   -1.147  -2.058  -1.617  -1.228  -2.068  -1.642  -10.7            6.7              -3.2             0.4
H16   -2.528  -1.150  -2.359  -2.554  -1.140  -2.301  -6.5             -8.2             5.5              0.2
H17   0.284   -1.328  -3.592  0.231   -1.372  -3.561  -18.7            -15.3            3.0              0.9
H18   -1.023  -0.407  -4.189  -1.107  -0.440  -4.236  -10.9            -14.6            -4.5             0.8
H19   -1.953  1.478   1.070   -1.991  1.511   1.115   -88.0            22.4             64.5             3.5
H20   -0.922  2.171   -0.116  -0.912  2.130   -0.158  5.5              14.8             -13.1            0.0
H21   1.510   1.805   -0.119  1.485   1.752   -0.028  -16.5            -35.2            56.2             3.7
H22   3.408   1.053   1.246   3.445   1.060   1.335   114.2            25.5             -38.7            0.5
H23   0.822   -0.820  4.101   0.826   -0.813  4.148   4.2              -33.8            52.9             1.1
H24   -1.150  -0.163  2.787   -1.130  -0.106  2.800   15.5             -1.2             11.3             0.2

Sum of the work: 45.3 kcal/mol. Energy above the relaxed shape: 46.2 kcal/mol

## C=C(/C=C/S)COC

atom  x (Å)   y (Å)   z (Å)   x0 (Å)  y0 (Å)  z0 (Å)  Fx (kcal/mol/Å)  Fy (kcal/mol/Å)  Fz (kcal/mol/Å)  work (kcal/mol)
C1    -1.259  1.210   0.997   -1.486  1.204   0.967   -191.7           -7.2             108.9            20.1
C2    -0.827  0.464   0.052   -0.741  0.538   0.071   133.9            109.6            -18.6            9.6
C3    -1.073  -0.787  -0.283  -1.110  -0.810  -0.346  -19.4            -125.2           -67.0            3.9
C4    -0.464  -1.620  -1.171  -0.403  -1.558  -1.207  82.1             131.9            16.6             6.3
S5    -0.774  -3.090  -1.761  -0.808  -3.163  -1.762  5.8              -64.5            -38.9            2.3
C6    0.370   1.143   -0.527  0.467   1.199   -0.544  34.8             60.9             -31.8            3.7
O7    1.598   0.556   -0.401  1.670   0.474   -0.386  63.2             -46.3            73.7             4.7
C8    2.068   0.491   1.050   2.056   0.360   0.966   -70.9            -274.9           -104.8           22.8
H9    -2.395  0.780   1.445   -2.381  0.767   1.389   72.3             23.0             -15.9            0.8
H10   -1.177  2.210   1.372   -1.219  2.202   1.283   23.5             4.8              -13.2            0.1
H11   -2.003  -1.104  -0.057  -2.022  -1.211  0.082   -72.1            -30.4            36.4             4.8
H12   0.497   -1.127  -1.579  0.530   -1.200  -1.620  -29.5            -30.7            10.0             0.4
H13   -1.871  -3.290  -1.108  -1.964  -3.277  -1.098  -30.0            -9.1             15.3             1.4
H14   0.610   2.206   -0.107  0.575   2.203   -0.120  -37.7            -29.6            -19.3            0.8
H15   0.346   1.145   -1.625  0.327   1.295   -1.621  -19.5            15.9             0.0              1.4
H16   1.275   -0.276  1.689   1.328   -0.213  1.545   49.3             59.7             -37.2            5.9
H17   2.197   1.337   1.384   2.171   1.347   1.425   20.3             199.0            82.9             2.4
H18   3.014   -0.088  0.974   3.012   -0.155  0.980   -14.5            13.1             3.0              -0.4

Sum of the work: 91.1 kcal/mol. Energy above the relaxed shape: 92.7 kcal/mol